Calculated effects of one substituent (isolated molecules)

Length of the C-C bond:

substituent	molecule	length of the C-C bond (Å)
H	FC(F)(F)OCC=S	1.495
carbamoyl	NC(=O)C(=S)COC(F)(F)F	1.498
methoxymethyl	COCC(=S)COC(F)(F)F	1.502
allyl	C=CCC(=S)COC(F)(F)F	1.506
2-hydroxyethyl	OCCC(=S)COC(F)(F)F	1.509
tert-butyl	CC(C)(C)C(=S)COC(F)(F)F	1.511
methoxy	COC(=S)COC(F)(F)F	1.514
ethynyl	C#CC(=S)COC(F)(F)F	1.516

Length of the C=N bond:

substituent	molecule	length of the C=N bond (Å)
bromo	C#CCC(=N)Br	1.252
hydroxy	C#CCC(=N)O	1.262
methoxy	C#CCC(=N)OC	1.264
mercapto	C#CCC(=N)S	1.265
H	C#CCC=N	1.267
4-cyanophenyl	C#CCC(=N)c1ccc(C#N)cc1	1.272
4-methylphenyl	C#CCC(=N)c1ccc(C)cc1	1.274

Length of the N:N bond:

substituent	molecule	length of the N:N bond (Å)
trifluoromethyl	O=Cc1cc(C(F)(F)F)[nH]n1	1.329
H	O=Cc1cc[nH]n1	1.333
2-furyl	O=Cc1cc(-c2ccco2)[nH]n1	1.333
bromo	O=Cc1cc(Br)[nH]n1	1.335
cyclopropyl	O=Cc1cc(C2CC2)[nH]n1	1.335
4-aminophenyl	Nc1ccc(-c2cc(C=O)n[nH]2)cc1	1.335
acetamido	CC(=O)Nc1cc(C=O)n[nH]1	1.338
hydroxy	O=Cc1cc(O)[nH]n1	1.344